**Computed conformers (isolated molecules, atoms numbered as in the SMILES, hydrogens last, ±0.4 kJ/mol)**

**C#CC[C@@H](F)Cc1ccc(Cl)cc1**

conformer: shape | ΔE (kJ/mol)
1: C2-C3-C4-F5 176°; C3-C4-C6-C7 -52°; C4-C6-C7-C8 102° | 0.0
2: C2-C3-C4-F5 173°; C3-C4-C6-C7 176°; C4-C6-C7-C8 83° | 3.0
3: C2-C3-C4-F5 -67°; C3-C4-C6-C7 176°; C4-C6-C7-C8 80° | 6.9
4: C2-C3-C4-F5 64°; C3-C4-C6-C7 68°; C4-C6-C7-C8 72° | 7.0
5: C2-C3-C4-F5 65°; C3-C4-C6-C7 -52°; C4-C6-C7-C8 106° | 7.5

**C=C[C@@H](N/C=C\CF)c1ccc(C)cc1**

1: C1-C2-C3-N4 -122°; C2-C3-N4-C5 -169°; C3-N4-C5-C6 -159°; C5-C6-C7-F8 57°; C2-C3-C9-C10 78° | 0.0
2: C1-C2-C3-N4 118°; C2-C3-N4-C5 -179°; C3-N4-C5-C6 162°; C5-C6-C7-F8 -58°; C2-C3-C9-C10 -76° | 1.6
3: C1-C2-C3-N4 121°; C2-C3-N4-C5 -60°; C3-N4-C5-C6 -163°; C5-C6-C7-F8 58°; C2-C3-C9-C10 103° | 2.3
4: C1-C2-C3-N4 116°; C2-C3-N4-C5 -68°; C3-N4-C5-C6 161°; C5-C6-C7-F8 -57°; C2-C3-C9-C10 -159° | 5.0
5: C1-C2-C3-N4 8°; C2-C3-N4-C5 -166°; C3-N4-C5-C6 -146°; C5-C6-C7-F8 127°; C2-C3-C9-C10 132° | 9.4

**NCC(=O)/C=C(/O)CCl**

1: H10-N1-C2-C3 -61°; N1-C2-C3-O4 -3°; C2-C3-C5-C6 180°; C5-C6-O7-H15 -180°; C5-C6-C8-Cl9 180° | 0.0
2: H10-N1-C2-C3 -142°; N1-C2-C3-O4 13°; C2-C3-C5-C6 -177°; C5-C6-O7-H15 -179°; C5-C6-C8-Cl9 177°; hydrogen bond N1-H···O4 2.17 Å | 2.8
3: H10-N1-C2-C3 -144°; N1-C2-C3-O4 13°; C2-C3-C5-C6 178°; C5-C6-O7-H15 177°; C5-C6-C8-Cl9 -173° | 2.9
4: H10-N1-C2-C3 -166°; N1-C2-C3-O4 -154°; C2-C3-C5-C6 179°; C5-C6-O7-H15 -179°; C5-C6-C8-Cl9 177° | 7.8

**NCC(=O)/C=C(\O)CCl**

1: H10-N1-C2-C3 -57°; N1-C2-C3-O4 0°; C2-C3-C5-C6 180°; C5-C6-O7-H15 0°; C5-C6-C8-Cl9 1°; hydrogen bond O7-H···O4 1.65 Å | 0.0
2: H10-N1-C2-C3 151°; N1-C2-C3-O4 -16°; C2-C3-C5-C6 178°; C5-C6-O7-H15 0°; C5-C6-C8-Cl9 0°; hydrogen bond O7-H···O4 1.66 Å | 3.7
3: H10-N1-C2-C3 76°; N1-C2-C3-O4 -159°; C2-C3-C5-C6 179°; C5-C6-O7-H15 1°; C5-C6-C8-Cl9 -108°; hydrogen bond O7-H···O4 1.66 Å | 8.2
4: H10-N1-C2-C3 -78°; N1-C2-C3-O4 156°; C2-C3-C5-C6 -179°; C5-C6-O7-H15 2°; C5-C6-C8-Cl9 -111°; hydrogen bond O7-H···O4 1.66 Å | 8.5

**CC(=O)CC[C@@H](Br)C1CCC1**

1: C1-C2-C4-C5 -171°; C2-C4-C5-C6 66°; C4-C5-C6-Br7 64°; C5-C6-C8-C9 69° | 0.0
2: C1-C2-C4-C5 -170°; C2-C4-C5-C6 66°; C4-C5-C6-Br7 62°; C5-C6-C8-C9 -174° | 4.6
3: C1-C2-C4-C5 179°; C2-C4-C5-C6 177°; C4-C5-C6-Br7 64°; C5-C6-C8-C9 68° | 4.8
4: C1-C2-C4-C5 159°; C2-C4-C5-C6 -85°; C4-C5-C6-Br7 -64°; C5-C6-C8-C9 70° | 5.9
5: C1-C2-C4-C5 -177°; C2-C4-C5-C6 178°; C4-C5-C6-Br7 -66°; C5-C6-C8-C9 167° | 7.2

**C=CC[C@@H](NOC)C(=O)O**

1: C1-C2-C3-C4 122°; C2-C3-C4-N5 68°; C3-C4-N5-O6 -175°; C4-N5-O6-C7 117°; C3-C4-C8-O9 -87° | 0.0
2: C1-C2-C3-C4 105°; C2-C3-C4-N5 -60°; C3-C4-N5-O6 -72°; C4-N5-O6-C7 -123°; C3-C4-C8-O9 32° | 0.3
3: C1-C2-C3-C4 123°; C2-C3-C4-N5 65°; C3-C4-N5-O6 74°; C4-N5-O6-C7 -127°; C3-C4-C8-O9 7° | 2.5
4: C1-C2-C3-C4 -113°; C2-C3-C4-N5 168°; C3-C4-N5-O6 74°; C4-N5-O6-C7 -126°; C3-C4-C8-O9 1° | 3.2
5: C1-C2-C3-C4 121°; C2-C3-C4-N5 67°; C3-C4-N5-O6 177°; C4-N5-O6-C7 114°; C3-C4-C8-O9 99° | 3.8